## Computed reaction enthalpies from bond strengths (isolated molecules, 298.15 K, bond dissociation enthalpies in kJ/mol, machine-learned potential, ±2 kJ/mol)

CSCC=NCCO + N (ammonia) → CSCC=NCCN + O (water); broken C-O in CSCC=NCCO 403, N-H in N (ammonia) 449; formed C-N in CSCC=NCCN 363, O-H in O (water) 496; ΔH 852 - 859 = -7 kJ/mol

CSCC=NCCl + S (hydrogen sulfide) → CSCS + C=NCCl; broken C-C in CSCC=NCCl 357, S-H in S (hydrogen sulfide) 380; formed C-S in CSCS 280, C-H in C=NCCl 411; ΔH 737 - 691 = 46 kJ/mol